Molecules relaxed and distorted: calculated positions (Å); atoms in the order of the SMILES, hydrogens last

COC(=O)C/C(=N\CCCl)OC:

1.674 eV higher:
atom x y z
C1 0.875 -3.745 -0.441
O2 -0.084 -2.749 -0.925
C3 0.261 -1.362 -0.575
O4 1.196 -1.177 0.220
C5 -0.726 -0.437 -1.137
C6 -0.480 1.024 -0.818
N7 -0.549 1.632 0.219
C8 -1.043 0.943 1.432
C9 0.034 0.977 2.557
Cl10 -0.539 0.117 4.059
O11 0.078 1.625 -1.885
C12 0.540 2.943 -1.722
H13 0.726 -3.669 0.665
H14 0.526 -4.571 -0.810
H15 1.812 -3.519 -0.786
H16 -1.817 -0.729 -0.771
H17 -0.821 -0.614 -2.225
H18 -1.318 -0.175 1.342
H19 -1.937 1.426 1.833
H20 0.956 0.391 2.140
H21 0.380 2.039 2.726
H22 0.942 3.264 -2.691
H23 -0.340 3.590 -1.424
H24 1.268 2.951 -0.948

Relaxed:
atom x y z
C1 0.836 -3.683 -0.436
O2 -0.047 -2.677 -0.950
C3 0.237 -1.433 -0.550
O4 1.155 -1.153 0.176
C5 -0.759 -0.456 -1.129
C6 -0.417 0.973 -0.809
N7 -0.552 1.600 0.279
C8 -1.040 0.910 1.454
C9 0.059 0.934 2.499
Cl10 -0.506 0.137 3.994
O11 0.094 1.577 -1.900
C12 0.503 2.931 -1.714
H13 0.789 -3.704 0.650
H14 0.486 -4.618 -0.855
H15 1.858 -3.478 -0.745
H16 -1.745 -0.718 -0.748
H17 -0.785 -0.589 -2.209
H18 -1.339 -0.127 1.282
H19 -1.907 1.446 1.839
H20 0.931 0.392 2.149
H21 0.327 1.953 2.754
H22 0.902 3.246 -2.672
H23 -0.344 3.547 -1.424
H24 1.263 2.992 -0.938

C[S@@](=O)[C@](C)(O)C#N:

Relaxed:
atom x y z
C1 -1.299 1.071 1.007
S2 -0.139 -0.240 1.393
O3 -0.972 -1.456 1.601
C4 0.474 -0.544 -0.361
C5 0.895 0.710 -1.094
O6 -0.567 -1.175 -1.023
C7 1.632 -1.446 -0.173
N8 2.552 -2.128 -0.017
H9 -1.910 0.768 0.160
H10 -0.766 1.999 0.814
H11 -1.913 1.175 1.898
H12 0.024 1.325 -1.296
H13 1.622 1.270 -0.507
H14 1.355 0.431 -2.039
H15 -0.987 -1.762 -0.365

7.488 eV higher:
atom x y z
C1 -1.265 1.115 1.143
S2 -0.048 -0.395 1.506
O3 -0.932 -1.357 1.865
C4 0.449 -0.325 -0.347
C5 0.895 0.665 -1.249
O6 -0.505 -1.199 -0.972
C7 1.568 -1.394 -0.211
N8 2.683 -2.098 -0.044
H9 -1.924 0.796 -0.092
H10 -0.822 1.966 0.731
H11 -1.874 1.099 1.701
H12 0.007 1.277 -1.207
H13 1.499 1.162 -0.402
H14 1.193 0.431 -2.220
H15 -1.098 -1.763 -0.484

O=C(CB(O)O)Cc1ccc(F)cc1:

Relaxed:
atom x y z
O1 0.390 0.965 2.627
C2 0.905 0.469 1.639
C3 1.112 -1.015 1.526
B4 -0.156 -1.855 1.984
O5 -0.341 -3.082 1.427
O6 -1.020 -1.393 2.920
C7 1.302 1.330 0.460
C8 0.378 1.042 -0.698
C9 -0.984 1.333 -0.585
C10 -1.862 1.051 -1.622
C11 -1.359 0.471 -2.773
F12 -2.203 0.195 -3.781
C13 -0.020 0.166 -2.921
C14 0.845 0.455 -1.871
H15 1.452 -1.303 0.533
H16 1.913 -1.267 2.231
H17 -1.114 -3.520 1.791
H18 -0.756 -0.505 3.204
H19 1.239 2.373 0.766
H20 2.330 1.099 0.177
H21 -1.359 1.783 0.324
H22 -2.916 1.271 -1.549
H23 0.330 -0.286 -3.838
H24 1.896 0.222 -1.971

1.648 eV higher:
atom x y z
O1 0.436 0.935 2.614
C2 0.883 0.525 1.644
C3 1.044 -1.081 1.550
B4 -0.118 -1.855 1.944
O5 -0.361 -3.086 1.437
O6 -1.110 -1.341 2.902
C7 1.290 1.388 0.508
C8 0.402 1.027 -0.725
C9 -0.979 1.371 -0.539
C10 -1.845 1.038 -1.584
C11 -1.298 0.464 -2.799
F12 -2.168 0.179 -3.760
C13 0.004 0.145 -2.994
C14 0.819 0.447 -1.829
H15 1.331 -1.250 0.530
H16 1.922 -1.316 2.184
H17 -1.109 -3.501 1.763
H18 -0.760 -0.549 3.158
H19 1.259 2.477 0.766
H20 2.323 1.135 0.200
H21 -1.383 1.789 0.332
H22 -2.921 1.255 -1.613
H23 0.376 -0.316 -3.847
H24 1.904 0.227 -1.963

N#CC[C@@H](C#N)C(N)=O:

Relaxed:
atom x y z
N1 2.116 -1.721 -0.916
C2 1.242 -1.581 -0.174
C3 0.131 -1.357 0.749
C4 -0.356 0.101 0.701
C5 0.694 1.044 1.080
N6 1.517 1.817 1.332
C7 -0.969 0.381 -0.684
N8 -0.516 1.464 -1.342
O9 -1.828 -0.369 -1.097
H10 -0.704 -1.992 0.460
H11 0.445 -1.617 1.758
H12 -1.176 0.202 1.413
H13 -0.866 1.626 -2.269
H14 0.268 1.997 -1.011

3.507 eV higher:
atom x y z
N1 2.073 -1.849 -0.844
C2 1.275 -1.657 -0.156
C3 0.133 -1.335 0.646
C4 -0.395 0.173 0.675
C5 0.801 0.992 1.105
N6 1.509 1.830 1.246
C7 -0.856 0.456 -0.630
N8 -0.463 1.458 -1.307
O9 -1.955 -0.381 -1.120
H10 -0.679 -2.093 0.419
H11 0.496 -1.659 1.761
H12 -1.186 0.147 1.432
H13 -0.860 1.639 -2.302
H14 0.262 1.884 -1.034